Calculated reaction thermochemistry (isolated molecules, 298.15 K, machine-learned potential, ±0.7 kcal/mol)

| reaction | type | reaction enthalpy (kcal/mol) | ΔG (kcal/mol) |
| --- | --- | --- | --- |
| OCCC(O)C=CC(F)(F)F + C=CC=C = OCCC(O)C1CC=CCC1C(F)(F)F | Diels-Alder reaction with 1,3-butadiene | -38.0 | -22.3 |
| OCCC(O)C=CC(F)(F)F = C=CC(O)C=CC(F)(F)F + O | loss of water | 11.5 | -0.1 |
| OCCC(O)C=CC(F)(F)F + O = OCCC(O)CC(O)C(F)(F)F | addition of water to the C=C bond | -12.3 | -0.2 |
| OCCC(O)C=CC(F)(F)F + Cl = OCCC(O)CC(Cl)C(F)(F)F | addition of hydrogen chloride to the C=C bond | -13.3 | -2.1 |
| OCCC(O)C=CC(F)(F)F + ClCl = OCC(Cl)C(O)C=CC(F)(F)F + Cl | chlorination of a saturated carbon | -28.9 | -27.8 |
| OCCC(O)C=CC(F)(F)F + Br = OCCC(O)CC(Br)C(F)(F)F | addition of hydrogen bromide to the C=C bond | -12.7 | -1.5 |
| OCCC(O)C=CC(F)(F)F + C = CCC(O)C=CC(F)(F)F + CO | exchange of groups with methane | 7.8 | 5.2 |
| OCCC(O)C=CC(F)(F)F + ClCl = OCCC(O)(Cl)C=CC(F)(F)F + Cl | chlorination of a saturated carbon | -31.1 | -30.1 |
| OCCC=CC(O)CF = O=CCC=CC(O)CF + [H][H] | loss of hydrogen from the alcohol | 18.2 | 8.8 |
| OCCC=CC(O)CF = C=CC=CC(O)CF + O | loss of water | 5.0 | -6.3 |
| OCCC=CC(O)CF + BrBr = OCCC(Br)C(Br)C(O)CF | addition of bromine to the C=C bond | -27.5 | -15.7 |
| OCCC=CC(O)CF = OCCC=CC=CF + O | loss of water | 7.4 | -4.6 |
| OCCC=CC(O)CF + Cl = OCCC(Cl)CC(O)CF | addition of hydrogen chloride to the C=C bond | -15.2 | -4.3 |
| OCCC=CC(O)CF = O=C(C=CCCO)CF + [H][H] | loss of hydrogen from the alcohol | 15.7 | 6.1 |
| OCCC=CC(O)CF + C = CCC=CC(O)CF + CO | exchange of groups with methane | 6.2 | 3.7 |
| OCCC=CC(O)CF + C = CCF + OCC=CCCO | exchange of groups with methane | 5.7 | 4.1 |
| C#CC(C=CC(C)=O)OC=C + Br = C#CC(CC(Br)C(C)=O)OC=C | addition of hydrogen bromide to the C=C bond | -17.2 | -6.5 |
| C#CC(C=CC(C)=O)OC=C + [H][H] = C#CC(C=CC(C)O)OC=C | hydrogenation of the C=O bond | -12.2 | -3.5 |
| C#CC(C=CC(C)=O)OC=C + CN = C#CC(C=CC(C)=NC)OC=C + O | imine formation with methylamine | -1.0 | 0.5 |
| C#CC(C=CC(C)=O)OC=C + CO = C#CC(C=CC(C)(O)OC)OC=C | addition of methanol to the carbonyl group | -6.8 | 6.0 |
| C#CC(C=CC(C)=O)OC=C + ClCl = C#CC(Cl)(C=CC(C)=O)OC=C + Cl | chlorination of a saturated carbon | -27.9 | -27.8 |
| C#CC(C=CC(C)=O)OC=C + [H][H] = C#CC(C=CC(C)=O)OCC | hydrogenation of the C=C bond | -28.5 | -20.5 |
| C#CC(C=CC(C)=O)OC=C + NO = C#CC(C=CC(C)=NO)OC=C + O | oxime formation | -12.0 | -10.2 |
| C#CC(C=CC(C)=O)OC=C + O = C#CC(OC=C)C(O)CC(C)=O | addition of water to the C=C bond | -13.7 | -1.5 |
| C#CC(C=CCC(C)=O)OC=C + [H][H] = C#CC(CCCC(C)=O)OC=C | hydrogenation of the C=C bond | -30.6 | -22.1 |
| C#CC(C=CCC(C)=O)OC=C + O = C#CC(C=CCC(C)=O)OCCO | addition of water to the C=C bond | -7.1 | 5.6 |
| C#CC(C=CCC(C)=O)OC=C + [H][H] = C=COC(C=C)C=CCC(C)=O | hydrogenation of the C#C bond to C=C | -43.2 | -34.3 |
| C#CC(C=CCC(C)=O)OC=C + C = C#CC(C)OC=C + C=CCC(C)=O | exchange of groups with methane | 2.9 | 0.7 |
| C#CC(C=CCC(C)=O)OC=C + Cl = C#CC(OC=C)C(Cl)CCC(C)=O | addition of hydrogen chloride to the C=C bond | -16.6 | -5.1 |
| C#CC(C=CCC(C)=O)OC=C + Br = C#CC(C=CCC(C)=O)OC(C)Br | addition of hydrogen bromide to the C=C bond | -20.9 | -9.9 |
| C#CC(C=CCC(C)=O)OC=C + Br = C#CC(C=CCC(C)=O)OCCBr | addition of hydrogen bromide to the C=C bond | -13.5 | -3.1 |
| C#CC(C=CCC(C)=O)OC=C + O = C#CC(CC(O)CC(C)=O)OC=C | addition of water to the C=C bond | -15.2 | -3.2 |